Computed reaction thermochemistry (isolated molecules, 298.15 K, ±3 kJ/mol):

reaction	ΔH (kJ/mol)	Gibbs energy of reaction (kJ/mol)
OB(O)c1ccncc1 + O[N+](=O)[O-] ⇌ O=[N+]([O-])c1cc(B(O)O)ccn1 + O	-122.5	-118.3
OB(O)c1ccnnc1 + O[N+](=O)[O-] ⇌ O=[N+]([O-])c1cc(B(O)O)cnn1 + O	-109.4	-103.5